Calculated geometry of N#COc1nnc(Cl)n1C[C@H]1C[C@@]2(C#N)CCC[C@H]2N1, C12H13ClN6O (gas phase, Å, at the energy minimum):

Rotational constants (GHz): 0.439, 0.224, 0.162

33
C12H13ClN6O
N -3.7876 3.0918 -2.2870
C -2.6894 2.8198 -2.0444
O -1.4761 2.5420 -1.6517
C -0.6408 2.0358 -2.6049
N -0.8718 1.9181 -3.8686
N 0.2925 1.3783 -4.4144
C 1.1228 1.2214 -3.4283
Cl 2.6985 0.6114 -3.5443
N 0.5937 1.6260 -2.2285
C 1.1442 1.5017 -0.8854
C 1.0413 0.0790 -0.3687
C 1.4286 -0.0370 1.0960
C 0.7614 -1.3552 1.5432
C 1.7231 -2.4535 1.4682
N 2.4896 -3.3182 1.4023
C 0.0872 -1.2638 2.9283
C -1.3198 -0.7633 2.6081
C -1.6871 -1.5770 1.3692
C -0.4149 -1.5547 0.5234
N -0.3474 -0.3646 -0.3366
H 0.5698 2.1678 -0.2448
H 2.1805 1.8343 -0.9141
H 1.6842 -0.5736 -0.9755
H 2.5029 -0.0358 1.2658
H 0.9800 0.7894 1.6505
H 0.0318 -2.2576 3.3734
H 0.6506 -0.6233 3.6053
H -1.3009 0.2989 2.3594
H -2.0112 -0.9022 3.4362
H -1.9158 -2.6046 1.6578
H -2.5361 -1.1783 0.8172
H -0.2808 -2.4762 -0.0470
H -0.7030 -0.5767 -1.2602